Reaction enthalpies from bond strengths (calculated, gas phase, 298.15 K, bond dissociation enthalpies in kJ/mol, ±2 kJ/mol)

ClC=CC1CC1c1ccc(Cl)cc1 + O → OC1CC1C=CCl + Clc1ccccc1
Broken: C-C in ClC=CC1CC1c1ccc(Cl)cc1 479.6, O-H in O 496.4
Formed: C-O in OC1CC1C=CCl 434.8, C-H in Clc1ccccc1 474.5
ΔH = 976.0 - 909.3 = 66.7 kJ/mol

C=CCC(CC)OC(C)=O + N → CCC(CN)OC(C)=O + C=C
Broken: C-C in C=CCC(CC)OC(C)=O 425.3, N-H in N 448.6
Formed: C-N in CCC(CN)OC(C)=O 362.0, C-H in C=C 462.1
ΔH = 873.9 - 824.1 = 49.8 kJ/mol

N#CC1CCN(c2ccccc2)CC1 + N → NC1CCN(c2ccccc2)CC1 + C#N
Broken: C-C in N#CC1CCN(c2ccccc2)CC1 502.8, N-H in N 448.6
Formed: C-N in NC1CCN(c2ccccc2)CC1 363.3, C-H in C#N 528.3
ΔH = 951.4 - 891.6 = 59.8 kJ/mol